Reaction enthalpies from bond strengths (computed, isolated molecules, 298.15 K, bond dissociation enthalpies in kJ/mol, ±1.8 kJ/mol)

Oc1conn1 + [H][H] -> O + c1conn1; broken O-C in Oc1conn1 493.1, H-H in [H][H] 435.4; formed O-H in O 496.4, C-H in c1conn1 511.1; ΔH 928.5 - 1007.5 = -79.0 kJ/mol